Computed electron affinities of radicals (isolated molecules, 298.15 K, machine-learned potential, ±0.02 eV):

radical: anion, electron affinity (eV)
- COC(=O)c1cccc(S(=O)(=O)[N]CCN)c1: COC(=O)c1cccc(S(=O)(=O)[N-]CCN)c1, 3.401
- [CH2]C(=O)NCNC(=O)NC[N+](=O)[O-]: [CH2-]C(=O)NCNC(=O)NC[N+](=O)[O-], 2.463
- CC(=O)[N]CNC(=O)NC[N+](=O)[O-]: CC(=O)[N-]CNC(=O)NC[N+](=O)[O-], 3.404
- CC(=O)NC[N]C(=O)NC[N+](=O)[O-]: CC(=O)NC[N-]C(=O)NC[N+](=O)[O-], 3.539
- CC(=O)NCNC(=O)[N]C[N+](=O)[O-]: CC(=O)NCNC(=O)[N-]C[N+](=O)[O-], 3.642